Computed conformers (gas phase, atoms numbered as in the SMILES, hydrogens last, ±0.1 kcal/mol)

**COC(=O)COC(=O)/C(=N\O)c1nnc(OCF)nc1/C=N/O**

conformer	shape	relative energy (kcal/mol)
1	C1-O2-C3-O4 -5°; O2-C3-C5-O6 -14°; C3-C5-O6-C7 -71°; C5-O6-C7-O8 -2°; O6-C7-C9-N10 72°	0.00
2	C1-O2-C3-O4 -1°; O2-C3-C5-O6 -175°; C3-C5-O6-C7 72°; C5-O6-C7-O8 3°; O6-C7-C9-N10 24°	0.19
3	C1-O2-C3-O4 1°; O2-C3-C5-O6 170°; C3-C5-O6-C7 -73°; C5-O6-C7-O8 2°; O6-C7-C9-N10 -78°	0.37
4	C1-O2-C3-O4 5°; O2-C3-C5-O6 13°; C3-C5-O6-C7 71°; C5-O6-C7-O8 1°; O6-C7-C9-N10 -76°	1.70
5	C1-O2-C3-O4 -3°; O2-C3-C5-O6 -11°; C3-C5-O6-C7 -73°; C5-O6-C7-O8 4°; O6-C7-C9-N10 -84°	1.95

**CN(C)c1ccccc1C1CC1**

conformer	shape	relative energy (kcal/mol)
1	C1-N2-C4-C5 109°; C8-C9-C10-C11 -56°	0.00
2	C1-N2-C4-C5 -117°; C8-C9-C10-C11 -52°	1.10
3	C1-N2-C4-C5 -93°; C8-C9-C10-C11 -77°	4.65

**C=C(/C=C/C(=O)OC)C(=O)O**

conformer	shape	relative energy (kcal/mol)
1	C1-C2-C3-C4 179°; C3-C4-C5-O6 179°; C4-C5-O7-C8 -180°; C1-C2-C9-O10 178°; C2-C9-O11-H19 180°	0.00
2	C1-C2-C3-C4 176°; C3-C4-C5-O6 -1°; C4-C5-O7-C8 180°; C1-C2-C9-O10 -10°; C2-C9-O11-H19 -179°	0.19
3	C1-C2-C3-C4 -28°; C3-C4-C5-O6 -1°; C4-C5-O7-C8 180°; C1-C2-C9-O10 -174°; C2-C9-O11-H19 -180°	0.29
4	C1-C2-C3-C4 -34°; C3-C4-C5-O6 -2°; C4-C5-O7-C8 180°; C1-C2-C9-O10 4°; C2-C9-O11-H19 180°	0.56
5	C1-C2-C3-C4 34°; C3-C4-C5-O6 -179°; C4-C5-O7-C8 -180°; C1-C2-C9-O10 -5°; C2-C9-O11-H19 -180°	1.05